Effects of one substituent (calculated, isolated molecules, 298.15 K, ±0.5 kcal/mol)

Bond dissociation enthalpy:

substituent	molecule	product	bond dissociation enthalpy (kcal/mol)
aminomethyl	CC(=O)NN1CC(CN)CC1=O	CC(=O)NN1[CH]C(CN)CC1=O + [H]	93.2
methylthio	CSC1CC(=O)N(NC(C)=O)C1	CSC1[CH]N(NC(C)=O)C(=O)C1 + [H]	94.0
phenyl	CC(=O)NN1CC(c2ccccc2)CC1=O	CC(=O)NN1[CH]C(c2ccccc2)CC1=O + [H]	94.7
formyl	CC(=O)NN1CC(C=O)CC1=O	CC(=O)NN1[CH]C(C=O)CC1=O + [H]	94.8
ethynyl	C#CC1CC(=O)N(NC(C)=O)C1	C#CC1[CH]N(NC(C)=O)C(=O)C1 + [H]	96.3

Deprotonation enthalpy:

substituent	molecule	product	deprotonation enthalpy (kcal/mol)
acetyl	CSC(N)C(=O)OCC(C)=O	CSC(N)C(=O)O[CH-]C(C)=O	353.0
methylsulfonyl	CSC(N)C(=O)OCS(C)(=O)=O	CSC(N)C(=O)O[CH-]S(C)(=O)=O	358.4
cyano	CSC(N)C(=O)OCC#N	CSC(N)C(=O)O[CH-]C#N	358.6
methoxycarbonyl	COC(=O)COC(=O)C(N)SC	COC(=O)[CH-]OC(=O)C(N)SC	360.2
carbamoyl	CSC(N)C(=O)OCC(N)=O	CSC(N)C(=O)O[CH-]C(N)=O	367.7

Proton affinity:

substituent	molecule	product	proton affinity (kcal/mol)
cyano	C=CN1CCOC(C#N)C1	C=C[NH+]1CCOC(C#N)C1	210.3
mercapto	C=CN1CCOC(S)C1	C=C[NH+]1CCOC(S)C1	217.6
hydroxymethyl	C=CN1CCOC(CO)C1	C=C[NH+]1CCOC(CO)C1	219.5
carboxy	C=CN1CCOC(C(=O)O)C1	C=C[NH+]1CCOC(C(=O)O)C1	220.6
methoxy	C=CN1CCOC(OC)C1	C=C[NH+]1CCOC(OC)C1	224.0